## Enthalpies of homolysis (computed, isolated molecules, 298.15 K, from a machine-learned potential, ±0.4 kcal/mol)

### C#CCCCC(=O)OC

| bond | radicals formed | enthalpy of homolysis (kcal/mol) |
| --- | --- | --- |
| C-C | [C]#C + [CH2]CCC(=O)OC | 126.2 |
| C-C | C#C[CH2] + [CH2]CC(=O)OC | 79.5 |
| C-C | C#CC[CH2] + [CH2]C(=O)OC | 87.7 |
| C-C | C#CCC[CH2] + CO[C]=O | 94.7 |
| C-O | C#CCCC[C]=O + methoxy radical (C[O]) | 100.7 |
| C-O | C#CCCCC([O])=O + methyl radical ([CH3]) | 88.0 |
| C-H | [C]#CCCCC(=O)OC + hydrogen atom ([H]) | 133.0 |
| C-H | C#C[CH]CCC(=O)OC + hydrogen atom ([H]) | 89.7 |
| C-H | C#CC[CH]CC(=O)OC + hydrogen atom ([H]) | 100.9 |
| C-H | C#CCC[CH]C(=O)OC + hydrogen atom ([H]) | 95.0 |
| C-H | C#CCCCC(=O)O[CH2] + hydrogen atom ([H]) | 100.0 |

### CSC(N)C(=O)NCF

| bond | radicals formed | enthalpy of homolysis (kcal/mol) |
| --- | --- | --- |
| C-S | methyl radical ([CH3]) + NC([S])C(=O)NCF | 75.4 |
| C-S | C[S] + N[CH]C(=O)NCF | 55.2 |
| C-N | CS[CH]C(=O)NCF + amino radical ([NH2]) | 75.4 |
| C-C | CS[CH]N + O=[C]NCF | 79.1 |
| C-N | CSC(N)[C]=O + [NH]CF | 97.0 |
| C-N | CSC(N)C([NH])=O + [CH2]F | 100.4 |
| C-F | [CH2]NC(=O)C(N)SC + fluorine atom ([F]) | 108.3 |
| C-H | [CH2]SC(N)C(=O)NCF + hydrogen atom ([H]) | 95.2 |
| C-H | CS[C](N)C(=O)NCF + hydrogen atom ([H]) | 77.6 |
| N-H | CSC([NH])C(=O)NCF + hydrogen atom ([H]) | 101.3 |
| N-H | CSC(N)C(=O)[N]CF + hydrogen atom ([H]) | 108.8 |
| C-H | CSC(N)C(=O)N[CH]F + hydrogen atom ([H]) | 98.4 |

### O=C(O)C=NO

| bond | radicals formed | enthalpy of homolysis (kcal/mol) |
| --- | --- | --- |
| C-O | O=[C]C=NO + hydroxyl radical ([OH]) | 108.8 |
| C-C | O=[C]O + [CH]=NO | 95.6 |
| N-O | [N]=CC(=O)O + hydroxyl radical ([OH]) | 63.9 |
| O-H | [O]C(=O)C=NO + hydrogen atom ([H]) | 111.0 |
| C-H | O=C(O)[C]=NO + hydrogen atom ([H]) | 107.2 |
| O-H | [O]N=CC(=O)O + hydrogen atom ([H]) | 83.0 |

### FCN=CBr

| bond | radicals formed | enthalpy of homolysis (kcal/mol) |
| --- | --- | --- |
| C-F | fluorine atom ([F]) + [CH2]N=CBr | 101.7 |
| C-N | [CH2]F + [N]=CBr | 81.8 |
| C-Br | [CH]=NCF + bromine atom ([Br]) | 72.4 |
| C-H | F[CH]N=CBr + hydrogen atom ([H]) | 85.1 |
| C-H | FCN=[C]Br + hydrogen atom ([H]) | 99.3 |

### COC(C)CCC(N)=O

| bond | radicals formed | enthalpy of homolysis (kcal/mol) |
| --- | --- | --- |
| C-O | methyl radical ([CH3]) + CC([O])CCC(N)=O | 83.1 |
| C-O | methoxy radical (C[O]) + C[CH]CCC(N)=O | 87.7 |
| C-C | CO[CH]CCC(N)=O + methyl radical ([CH3]) | 86.8 |
| C-C | C[CH]OC + [CH2]CC(N)=O | 86.8 |
| C-C | [CH2]C(C)OC + [CH2]C(N)=O | 88.7 |
| C-C | [CH2]CC(C)OC + N[C]=O | 88.6 |
| C-N | COC(C)CC[C]=O + amino radical ([NH2]) | 98.8 |
| C-H | [CH2]OC(C)CCC(N)=O + hydrogen atom ([H]) | 96.3 |
| C-H | CO[C](C)CCC(N)=O + hydrogen atom ([H]) | 95.5 |
| C-H | [CH2]C(CCC(N)=O)OC + hydrogen atom ([H]) | 102.0 |
| C-H | COC(C)[CH]CC(N)=O + hydrogen atom ([H]) | 98.3 |
| C-H | COC(C)C[CH]C(N)=O + hydrogen atom ([H]) | 94.6 |
| N-H | COC(C)CCC([NH])=O + hydrogen atom ([H]) | 112.5 |

### N=CC=C[SiH3]

| bond | radicals formed | enthalpy of homolysis (kcal/mol) |
| --- | --- | --- |
| C-C | [CH]=N + [CH]=C[SiH3] | 100.4 |
| C-Si | [CH]=CC=N + [SiH3] | 97.7 |
| N-H | [N]=CC=C[SiH3] + hydrogen atom ([H]) | 91.2 |
| C-H | N=[C]C=C[SiH3] + hydrogen atom ([H]) | 97.2 |
| C-H | N=C[C]=C[SiH3] + hydrogen atom ([H]) | 102.8 |
| C-H | N=CC=[C][SiH3] + hydrogen atom ([H]) | 104.3 |
| Si-H | N=CC=C[SiH2] + hydrogen atom ([H]) | 89.6 |

### CC(CO)CCS

| bond | radicals formed | enthalpy of homolysis (kcal/mol) |
| --- | --- | --- |
| C-C | methyl radical ([CH3]) + OC[CH]CCS | 88.5 |
| C-C | C[CH]CCS + [CH2]O | 84.8 |
| C-O | [CH2]C(C)CCS + hydroxyl radical ([OH]) | 94.2 |
| C-C | C[CH]CO + [CH2]CS | 87.0 |
| C-C | [CH2]C(C)CO + [CH2]S | 82.8 |
| C-S | [CH2]CC(C)CO + sulfanyl radical ([SH]) | 74.8 |
| C-H | [CH2]C(CO)CCS + hydrogen atom ([H]) | 101.0 |
| C-H | C[C](CO)CCS + hydrogen atom ([H]) | 95.7 |
| C-H | CC([CH]O)CCS + hydrogen atom ([H]) | 93.6 |
| O-H | CC(C[O])CCS + hydrogen atom ([H]) | 104.1 |
| C-H | CC([CH]CS)CO + hydrogen atom ([H]) | 96.4 |
| C-H | CC(CO)C[CH]S + hydrogen atom ([H]) | 92.3 |
| S-H | CC(CO)CC[S] + hydrogen atom ([H]) | 86.1 |

### NC(CF)CCl

| bond | radicals formed | enthalpy of homolysis (kcal/mol) |
| --- | --- | --- |
| C-N | amino radical ([NH2]) + FC[CH]CCl | 86.8 |
| C-C | N[CH]CCl + [CH2]F | 82.3 |
| C-F | [CH2]C(N)CCl + fluorine atom ([F]) | 112.5 |
| C-C | N[CH]CF + [CH2]Cl | 80.7 |
| C-Cl | [CH2]C(N)CF + chlorine atom ([Cl]) | 84.8 |
| N-H | [NH]C(CF)CCl + hydrogen atom ([H]) | 101.6 |
| C-H | N[C](CF)CCl + hydrogen atom ([H]) | 88.9 |
| C-H | NC([CH]F)CCl + hydrogen atom ([H]) | 100.1 |
| C-H | NC([CH]Cl)CF + hydrogen atom ([H]) | 98.5 |